**Geometry and vibrations of O=C(O)C=C=CCC1CC1, C8H10O2 (calculated, gas phase, Å, at the energy minimum)**

20
O=C(O)C=C=CCC1CC1
C 1.101 2.383 -0.953
H 1.926 2.384 -1.651
C 0.797 -0.128 -1.517
H 0.698 -2.350 -1.342
C -2.049 -1.574 1.792
O -2.774 -1.518 0.656
H 0.011 -1.603 2.458
H -0.691 1.158 -0.554
C -0.593 -1.565 1.563
H 2.210 1.103 0.487
C 0.479 -1.426 -0.819
C 0.372 1.089 -0.745
H 1.875 -0.085 -1.699
C -0.053 -1.504 0.368
H 0.531 3.299 -0.923
C 1.273 1.618 0.332
O -2.556 -1.623 2.885
H 0.820 2.017 1.226
H 0.321 -0.141 -2.501
H -3.697 -1.534 0.937

Vibrational wavenumbers, cm⁻¹: 39, 49, 66, 98, 137, 237, 247, 351, 375, 411, 497, 579, 631, 653, 678, 775, 799, 818, 850, 882, 893, 908, 936, 965, 1026, 1052, 1076, 1113, 1138, 1160, 1202, 1205, 1229, 1266, 1279, 1332, 1386, 1425, 1445, 1474, 1483, 1521, 1794, 2018, 3022, 3060, 3142, 3147, 3151, 3162, 3195, 3229, 3242, 3780
Zero-point energy: 102.4 kcal/mol
Entropy at 298.15 K (vibrations below 60 cm^-1 counted as 60): 424.7 J/(mol K)
Rotational constants (GHz): 2.513, 0.655, 0.604